Isomers (calculated, isolated molecules, 298.15 K):

C20H19N3O (±0.015 eV):

isomer	enthalpy above the lowest of these (eV)
CN(C=O)c1c(C#C[C@H]2NCCC[C@@H]2C#N)ccc2ccccc12	0.024
CN(C=O)c1c(C#C[C@H]2NCCC[C@H]2C#N)ccc2ccccc12	0.000

C7H13BFN3O4 (±0.011 eV):

isomer	enthalpy above the lowest of these (eV)
O/N=C/N([C@H]1CN1)[C@@]1(B(O)O)OCC[C@H]1F	0.238
O/N=C\N([C@H]1CN1)[C@]1(B(O)O)OCC[C@H]1F	0.144
O/N=C/N([C@H]1CN1)[C@@]1(B(O)O)OCC[C@@H]1F	0.055
O/N=C/N([C@H]1CN1)[C@]1(B(O)O)OCC[C@@H]1F	0.000

C8H15NS (±0.009 eV):

isomer	enthalpy above the lowest of these (eV)
C1CNCC[C@H]2SC[C@@H]2C1	0.000
C1CNCC[C@H]2SC[C@H]2C1	0.002

C7H14O4 (±0.02 eV):

isomer	enthalpy above the lowest of these (eV)
COC(C[C@H]1CO1)(OC)OC	2.910
CC(=O)C[C@H](O)[C@@H](O)CCO	0.727
OCC[C@H](O)[C@@H](O)C[C@@H]1CO1	2.041
CCC(OC)(OC)C(=O)OC	1.400
COC(=O)CC(C)(OC)OC	1.132
COC(CO)(CC(C)=O)OC	1.547
CCC[C@H](O)[C@@H](O)C(=O)OC	0.495
OCCC[C@H](O)[C@@H](O)[C@H]1CO1	2.121
COCC(=O)C[C@H](O)CCO	1.490
CC[C@H](O)[C@H](O)CCC(=O)O	0.000
CCC(CC(=O)O)(OC)OC	0.713
CCC[C@H](O)[C@@H](O)OC(C)=O	0.059

C4H3BrN2O (±0.016 eV):

isomer	enthalpy above the lowest of these (eV)
O=Cc1cc(Br)[nH]n1	0.729
O=Cc1cc(Br)n[nH]1	0.688
O=Cc1c[nH]c(Br)n1	0.186
Oc1cnc(Br)cn1	0.000
O=Cc1nc(Br)c[nH]1	0.107

C11H10ClF (±0.01 eV):

isomer	enthalpy above the lowest of these (eV)
Fc1ccc(/C=C\[C@H]2C[C@@H]2Cl)cc1	0.016
Fc1ccc(/C=C\[C@H]2C[C@H]2Cl)cc1	0.064
Fc1ccc(/C=C/[C@H]2C[C@H]2Cl)cc1	0.042
Fc1ccc(/C=C/[C@H]2C[C@@H]2Cl)cc1	0.000

C10H9F3O (±0.01 eV):

isomer	enthalpy above the lowest of these (eV)
CC#C[C@@H]1C=C[C@H](OC(F)(F)F)C=C1	0.008
CC#C[C@@H]1C=C[C@@H](OC(F)(F)F)C=C1	0.000

C4H5FN2O (±0.016 eV):

isomer	enthalpy above the lowest of these (eV)
N#CC[C@H](CF)N=O	2.385
COc1cc(F)[nH]n1	0.862
C#CCNC(=O)NF	2.947
OCc1cc(F)[nH]n1	0.614
COc1cc(F)n[nH]1	0.823
C#CNC(=O)NCF	0.910
N#CCN(C=O)CF	0.000
N#CCC(=N)OCF	0.221
OCc1cc(F)n[nH]1	0.481
Nc1cc(CF)no1	1.055
Oc1cc(CF)[nH]n1	0.285
NCc1cc(F)on1	1.390